Heats of reaction, computed (gas phase, 298.15 K, ±0.5 kcal/mol)

reaction: type; reaction enthalpy (kcal/mol); Gibbs energy of reaction (kcal/mol)
CC(O)Cl + CC=O -> O=CCC(O)Cl + C: reverse of the exchange of groups with methane; -1.8; 0.8
O=CCC(O)O + Cl -> O=CCC(O)Cl + O: reverse of the exchange of chlorine for hydroxyl; 0.6; 0.1
C=O + CCC(O)S -> O=CCC(O)S + C: reverse of the exchange of groups with methane; -9.8; -8.1
CCC=O + OCS -> O=CCC(O)S + C: reverse of the exchange of groups with methane; -5.5; -2.7
CN=CCC(O)[N+](=O)[O-] + O -> O=CCC(O)[N+](=O)[O-] + CN: reverse of the imine formation with methylamine; 8.4; 6.9
N#CC(O)CC(O)[N+](=O)[O-] -> O=CCC(O)[N+](=O)[O-] + C#N: reverse of the addition of hydrogen cyanide to the carbonyl group; 13.9; 2.8